Calculated isomers of C4H4N2O2S (isolated molecules, 298.15 K, machine-learned potential, ±0.4 kcal/mol):

| isomer | relative enthalpy (kcal/mol) |
| --- | --- |
| C[C@H]1Oc2nnsc2O1 | 76.9 |
| N#CCC(=O)O/N=C\S | 67.0 |
| NC(=O)c1cc(S)no1 | 46.6 |
| O=C(O)c1cc(S)n[nH]1 | 23.4 |
| CC(=O)Oc1ncsn1 | 22.6 |
| O=C(O)c1c[nH]c(S)n1 | 11.5 |
| NC(=O)c1nc(O)cs1 | 9.8 |
| O=c1cc(S)[nH]c(=O)[nH]1 | 0.0 |